**Bonds broken and formed, computed (isolated molecules, 298.15 K, bond dissociation enthalpies in kcal/mol, machine-learned potential, ±0.4 kcal/mol)**

CC(N)(N)O + hydrogen, [H][H] -> ammonia, N + CC(N)O: ΔH -6.9 kcal/mol
  broken: N-C in CC(N)(N)O 89.9, H-H in hydrogen, [H][H] 104.1
  formed: N-H in ammonia, N 107.2, C-H in CC(N)O 93.7